# Calculated bond dissociation enthalpy by substituent (gas phase, 298.15 K, from a machine-learned potential, ±2 kJ/mol)

substituent: molecule, product, bond dissociation enthalpy (kJ/mol)
dihydroxyboryl: N#Cc1ccc(COC(=S)CB(O)O)cc1, [CH2]c1ccc(C#N)cc1 + [O]C(=S)CB(O)O, 206.5
bromo: N#Cc1ccc(COC(=S)CBr)cc1, [CH2]c1ccc(C#N)cc1 + [O]C(=S)CBr, 208.6
H: CC(=S)OCc1ccc(C#N)cc1, CC([O])=S + [CH2]c1ccc(C#N)cc1, 209.3
isopropyl: CC(C)CC(=S)OCc1ccc(C#N)cc1, CC(C)CC([O])=S + [CH2]c1ccc(C#N)cc1, 212.2
difluoromethyl: N#Cc1ccc(COC(=S)CC(F)F)cc1, [CH2]c1ccc(C#N)cc1 + [O]C(=S)CC(F)F, 216.5
methylsulfinyl: CS(=O)CC(=S)OCc1ccc(C#N)cc1, CS(=O)CC([O])=S + [CH2]c1ccc(C#N)cc1, 216.9
methoxycarbonyl: COC(=O)CC(=S)OCc1ccc(C#N)cc1, COC(=O)CC([O])=S + [CH2]c1ccc(C#N)cc1, 220.6

phenyl: CSCCCCc1ccccc1, [CH2]CCSC + [CH2]c1ccccc1, 326.6
ethynyl: C#CCCCCSC, C#C[CH2] + [CH2]CCSC, 330.2
dimethylamino: CSCCCCN(C)C, [CH2]CCSC + [CH2]N(C)C, 340.7
amino: CSCCCCN, [CH2]CCSC + [CH2]N, 343.2
cyano: CSCCCCC#N, [CH2]CCSC + [CH2]C#N, 350.8
acetamido: CSCCCCNC(C)=O, [CH2]CCSC + [CH2]NC(C)=O, 351.0
carboxy: CSCCCCC(=O)O, [CH2]CCSC + [CH2]C(=O)O, 360.6
cyclopropyl: CSCCCCC1CC1, [CH2]CCSC + [CH2]C1CC1, 360.6
carbamoyl: CSCCCCC(N)=O, [CH2]CCSC + [CH2]C(N)=O, 362.2
methoxy: COCCCCSC, [CH2]OC + [CH2]CCSC, 362.8
methoxycarbonyl: COC(=O)CCCCSC, [CH2]C(=O)OC + [CH2]CCSC, 363.2
tert-butyl: CSCCCCC(C)(C)C, [CH2]CCSC + [CH2]C(C)(C)C, 371.1
ethyl: CCCCCCSC, [CH2]CC + [CH2]CCSC, 371.2
aminomethyl: CSCCCCCN, [CH2]CCSC + [CH2]CN, 372.1
hydroxymethyl: CSCCCCCO, [CH2]CCSC + [CH2]CO, 372.7
acetoxy: CSCCCCOC(C)=O, [CH2]CCSC + [CH2]OC(C)=O, 374.7
bromo: CSCCCCBr, [CH2]CCSC + [CH2]Br, 377.9
nitro: CSCCCC[N+](=O)[O-], [CH2]CCSC + [CH2][N+](=O)[O-], 382.8
trifluoromethyl: CSCCCCC(F)(F)F, [CH2]CCSC + [CH2]C(F)(F)F, 388.2
methylsulfonyl: CSCCCCS(C)(=O)=O, [CH2]CCSC + [CH2]S(C)(=O)=O, 392.4

hydroxymethyl: OCCOCCc1ccccc1, OCCO[CH]Cc1ccccc1 + [H], 395.5
vinyl: C=CCOCCc1ccccc1, C=CCO[CH]Cc1ccccc1 + [H], 396.9
dimethylamino: CN(C)COCCc1ccccc1, CN(C)CO[CH]Cc1ccccc1 + [H], 397.7
tert-butyl: CC(C)(C)COCCc1ccccc1, CC(C)(C)CO[CH]Cc1ccccc1 + [H], 398.0
aminomethyl: NCCOCCc1ccccc1, NCCO[CH]Cc1ccccc1 + [H], 398.1
methyl: CCOCCc1ccccc1, CCO[CH]Cc1ccccc1 + [H], 398.3
cyclopropyl: c1ccc(CCOCC2CC2)cc1, [CH](Cc1ccccc1)OCC1CC1 + [H], 399.1
benzyl: c1ccc(CCOCCc2ccccc2)cc1, [CH](Cc1ccccc1)OCCc1ccccc1 + [H], 399.2
carbamoyl: NC(=O)COCCc1ccccc1, NC(=O)CO[CH]Cc1ccccc1 + [H], 400.4
methoxy: COCOCCc1ccccc1, COCO[CH]Cc1ccccc1 + [H], 400.7
hydroxy: OCOCCc1ccccc1, OCO[CH]Cc1ccccc1 + [H], 400.9
mercapto: SCOCCc1ccccc1, SCO[CH]Cc1ccccc1 + [H], 401.8
phenyl: c1ccc(CCOCc2ccccc2)cc1, [CH](Cc1ccccc1)OCc1ccccc1 + [H], 401.8
acetoxy: CC(=O)OCOCCc1ccccc1, CC(=O)OCO[CH]Cc1ccccc1 + [H], 401.8
ethynyl: C#CCOCCc1ccccc1, C#CCO[CH]Cc1ccccc1 + [H], 402.2
methoxycarbonyl: COC(=O)COCCc1ccccc1, COC(=O)CO[CH]Cc1ccccc1 + [H], 402.7
trifluoromethyl: FC(F)(F)COCCc1ccccc1, FC(F)(F)CO[CH]Cc1ccccc1 + [H], 403.8
cyano: N#CCOCCc1ccccc1, N#CCO[CH]Cc1ccccc1 + [H], 406.2
chloro: ClCOCCc1ccccc1, ClCO[CH]Cc1ccccc1 + [H], 406.6
bromo: BrCOCCc1ccccc1, BrCO[CH]Cc1ccccc1 + [H], 406.6